## Enthalpies of homolysis (calculated, isolated molecules, 298.15 K, ±2 kJ/mol)

### CN(C)C(=O)CC1CO1

bond	radicals formed	enthalpy of homolysis (kJ/mol)
C-C	CN(C)[C]=O + [CH2]C1CO1	346.5
C-N	methyl radical, [CH3] + C[N]C(=O)CC1CO1	372.7
C-N	C[N]C + O=[C]CC1CO1	382.4
C-H	[CH2]N(C)C(=O)CC1CO1 + hydrogen atom, [H]	386.4
C-C	[CH2]C(=O)N(C)C + [CH]1CO1	390.2
C-H	CN(C)C(=O)[CH]C1CO1 + hydrogen atom, [H]	392.2
C-H	CN(C)C(=O)C[C]1CO1 + hydrogen atom, [H]	428.2
C-H	CN(C)C(=O)CC1[CH]O1 + hydrogen atom, [H]	436.1

### CN(C)C(=O)CCC#N

bond	radicals formed	enthalpy of homolysis (kJ/mol)
C-C	[CH2]C(=O)N(C)C + [CH2]C#N	339.3
C-C	CN(C)[C]=O + [CH2]CC#N	363.5
C-N	methyl radical, [CH3] + C[N]C(=O)CCC#N	374.6
C-N	C[N]C + N#CCC[C]=O	386.3
C-H	CN(C)C(=O)C[CH]C#N + hydrogen atom, [H]	391.3
C-H	[CH2]N(C)C(=O)CCC#N + hydrogen atom, [H]	392.0
C-H	CN(C)C(=O)[CH]CC#N + hydrogen atom, [H]	403.7
C-C	[CH2]CC(=O)N(C)C + [C]#N	509.8

### CN(C)C(=O)CCCl

bond	radicals formed	enthalpy of homolysis (kJ/mol)
C-C	CN(C)[C]=O + [CH2]CCl	355.7
C-Cl	[CH2]CC(=O)N(C)C + chlorine atom, [Cl]	356.9
C-C	[CH2]C(=O)N(C)C + [CH2]Cl	360.1
C-N	methyl radical, [CH3] + C[N]C(=O)CCCl	373.1
C-N	C[N]C + O=[C]CCCl	383.0
C-H	[CH2]N(C)C(=O)CCCl + hydrogen atom, [H]	385.6
C-H	CN(C)C(=O)[CH]CCl + hydrogen atom, [H]	401.8
C-H	CN(C)C(=O)C[CH]Cl + hydrogen atom, [H]	411.5

### CN(C)C(=O)CCO

bond	radicals formed	enthalpy of homolysis (kJ/mol)
C-C	[CH2]C(=O)N(C)C + [CH2]O	364.8
C-C	CN(C)[C]=O + [CH2]CO	371.1
C-N	methyl radical, [CH3] + C[N]C(=O)CCO	374.6
C-H	[CH2]N(C)C(=O)CCO + hydrogen atom, [H]	386.2
C-N	C[N]C + O=[C]CCO	387.4
C-H	CN(C)C(=O)C[CH]O + hydrogen atom, [H]	396.7
C-H	CN(C)C(=O)[CH]CO + hydrogen atom, [H]	407.0
C-O	[CH2]CC(=O)N(C)C + hydroxyl radical, [OH]	409.2
O-H	CN(C)C(=O)CC[O] + hydrogen atom, [H]	452.5